Computed positions (Å), a relaxed molecule. Atoms in the order of the SMILES, hydrogens last

# NCC(=O)NCc1ccc(F)cc1

| atom | x (Å) | y (Å) | z (Å) |
| --- | --- | --- | --- |
| N1 | 3.456 | -1.123 | 0.019 |
| C2 | 3.090 | -0.047 | 0.937 |
| C3 | 1.632 | -0.097 | 1.368 |
| O4 | 1.220 | 0.630 | 2.260 |
| N5 | 0.870 | -0.978 | 0.690 |
| C6 | -0.561 | -1.077 | 0.909 |
| C7 | -1.359 | -0.179 | -0.001 |
| C8 | -2.088 | -0.705 | -1.064 |
| C9 | -2.809 | 0.123 | -1.919 |
| C10 | -2.782 | 1.483 | -1.687 |
| F11 | -3.475 | 2.294 | -2.506 |
| C12 | -2.071 | 2.044 | -0.640 |
| C13 | -1.359 | 1.202 | 0.205 |
| H14 | 4.233 | -0.846 | -0.564 |
| H15 | 3.748 | -1.945 | 0.529 |
| H16 | 3.219 | 0.909 | 0.431 |
| H17 | 3.685 | -0.006 | 1.851 |
| H18 | 1.313 | -1.431 | -0.093 |
| H19 | -0.738 | -0.812 | 1.949 |
| H20 | -0.859 | -2.115 | 0.763 |
| H21 | -2.101 | -1.775 | -1.227 |
| H22 | -3.383 | -0.271 | -2.745 |
| H23 | -2.084 | 3.114 | -0.496 |
| H24 | -0.793 | 1.611 | 1.031 |

Double bond: C3=O4
Aromatic bonds: C7:C8, C7:C13, C8:C9, C9:C10, C10:C12, C12:C13